Computed reaction enthalpies from bond strengths (gas phase, 298.15 K, bond dissociation enthalpies in kJ/mol, ±2 kJ/mol)

CC(C)CNC(=O)CN + hydrogen peroxide, OO → water, O + CC(CO)CNC(=O)CN: ΔH -253 kJ/mol
  broken: H-C in CC(C)CNC(=O)CN 426, O-O in hydrogen peroxide, OO 210
  formed: H-O in water, O 496, C-O in CC(CO)CNC(=O)CN 393